Computed enthalpies of isomers (gas phase, 298.15 K)

C7H4FN3O2 (±0.02 eV)

| isomer | ΔH relative to the lowest isomer listed (eV) |
| --- | --- |
| C#Cc1c(C)nnc([N+](=O)[O-])c1F | 5.325 |
| O=[N+]([O-])c1nc2ccc(F)cc2[nH]1 | 2.018 |
| O=[N+]([O-])c1ccc2nc(F)[nH]c2c1 | 1.740 |
| COC(=O)c1ncc(C#N)c(F)n1 | 0.000 |

C6H8N2O (±0.008 eV)

| isomer | ΔH relative to the lowest isomer listed (eV) |
| --- | --- |
| CC/C=N\C(=O)CC#N | 0.035 |
| CC/C=N/C(=O)CC#N | 0.000 |

C6H5NO2S (±0.02 eV)

| isomer | ΔH relative to the lowest isomer listed (eV) |
| --- | --- |
| O=C(O)c1cccnc1S | 0.058 |
| O=C(O)c1ccc(S)cn1 | 0.055 |
| O=C(O)c1cc(S)ccn1 | 0.000 |

C15H27ClN3OP (±0.013 eV)

| isomer | ΔH relative to the lowest isomer listed (eV) |
| --- | --- |
| CO[C@H](N(C)CCl)[P@@](C)c1ccc(N(N)C(C)(C)C)cc1 | 0.104 |
| CO[C@H](N(C)CCl)[P@](C)c1ccc(N(N)C(C)(C)C)cc1 | 0.000 |

C5H8F2O4 (±0.009 eV)

| isomer | ΔH relative to the lowest isomer listed (eV) |
| --- | --- |
| O=C(O)[C@H](O)[C@H](O)CC(F)F | 0.028 |
| O=C(O)[C@H](O)[C@@H](O)CC(F)F | 0.000 |

C8H13FO2 (±0.009 eV)

| isomer | ΔH relative to the lowest isomer listed (eV) |
| --- | --- |
| COC[C@H]1CC[C@@H](CF)C1=O | 0.020 |
| COC[C@H]1CC[C@H](CF)C1=O | 0.000 |

C12H15N (±0.01 eV)

| isomer | ΔH relative to the lowest isomer listed (eV) |
| --- | --- |
| C=C(C)[C@H]1C[N@]1Cc1ccccc1 | 0.018 |
| C=C(C)[C@H]1C[N@@]1Cc1ccccc1 | 0.000 |

C12H14ClN (±0.01 eV)

| isomer | ΔH relative to the lowest isomer listed (eV) |
| --- | --- |
| ClC[C@H]1CCC=C[C@H]1c1ccncc1 | 0.044 |
| ClC[C@H]1CCC=C[C@@H]1c1ccncc1 | 0.000 |